# Bonds broken and formed, calculated (gas phase, 298.15 K, bond dissociation enthalpies in kJ/mol, machine-learned potential, ±3 kJ/mol)

C=CC(SC=CO)C(=O)OC + CCl -> COC(=O)C(C)SC=CO + C=CCl
Broken: C-C in C=CC(SC=CO)C(=O)OC 380.3, C-Cl in CCl 349.7
Formed: C-C in COC(=O)C(C)SC=CO 341.1, C-Cl in C=CCl 396.0
ΔH = 730.0 - 737.1 = -7.1 kJ/mol

C=CC(SC=COc1ccccc1)S(C)=O + Cl -> ClC=COc1ccccc1 + C=CC(S)S(C)=O
Broken: C-S in C=CC(SC=COc1ccccc1)S(C)=O 376.2, Cl-H in Cl 431.1
Formed: C-Cl in ClC=COc1ccccc1 401.7, S-H in C=CC(S)S(C)=O 371.8
ΔH = 807.3 - 773.5 = 33.8 kJ/mol